# Computed enthalpies of isomers of C7H11N3O5S (isolated molecules, 298.15 K, ±3 kJ/mol)

| isomer | relative enthalpy (kJ/mol) |
| --- | --- |
| COC(=O)c1nn[nH]c1OCCS(C)(=O)=O | 0 |
| O=S(=O)(N[C@@]1(NO)CCCO1)c1ccno1 | 199 |